Computed enthalpies of homolysis of NN=CS (isolated molecules, 298.15 K, ±1.6 kJ/mol):

bond: radicals formed, enthalpy of homolysis (kJ/mol)
C-H: NN=[C]S + [H], 425
N-H: [NH]N=CS + [H], 360
C-S: [CH]=NN + [SH], 339
S-H: NN=C[S] + [H], 314
N-N: [NH2] + [N]=CS, 266